# Calculated effects of one substituent (isolated molecules, 298.15 K, ±0.6 kcal/mol)

## Bond dissociation enthalpy

substituent: molecule | product | bond dissociation enthalpy (kcal/mol)
methylthio: CSCOC(=O)OCBr | CSCO[C]=O + [O]CBr | 98.1
phenoxy: O=C(OCBr)OCOc1ccccc1 | O=[C]OCOc1ccccc1 + [O]CBr | 98.3
2-furyl: O=C(OCBr)OCc1ccco1 | O=[C]OCc1ccco1 + [O]CBr | 98.3
H: COC(=O)OCBr | CO[C]=O + [O]CBr | 98.7
trifluoromethyl: O=C(OCBr)OCC(F)(F)F | O=[C]OCC(F)(F)F + [O]CBr | 99.1
cyano: N#CCOC(=O)OCBr | N#CCO[C]=O + [O]CBr | 99.5
acetyl: CC(=O)COC(=O)OCBr | CC(=O)CO[C]=O + [O]CBr | 99.7

vinyl: C=CCCCCC=O | C=C[CH]CCCC=O + [H] | 84.7
amino: NCCCCC=O | N[CH]CCCC=O + [H] | 90.8
acetamido: CC(=O)NCCCCC=O | CC(=O)N[CH]CCCC=O + [H] | 91.2
carbamoyl: NC(=O)CCCCC=O | NC(=O)[CH]CCCC=O + [H] | 94.0
methoxycarbonyl: COC(=O)CCCCC=O | COC(=O)[CH]CCCC=O + [H] | 94.2
benzyl: O=CCCCCCc1ccccc1 | O=CCCC[CH]Cc1ccccc1 + [H] | 99.1
tert-butyl: CC(C)(C)CCCCC=O | CC(C)(C)[CH]CCCC=O + [H] | 99.1
methylsulfonyloxy: CS(=O)(=O)OCCCCC=O | CS(=O)(=O)O[CH]CCCC=O + [H] | 100.0

## Oxime formation with NO

substituent: molecule | product | reaction enthalpy (kcal/mol)
trifluoromethyl: O=C(CC(F)(F)F)c1cccc(CO)c1 | OCc1cccc(C(CC(F)(F)F)=NO)c1 + O | -11.1
carboxy: O=C(O)CC(=O)c1cccc(CO)c1 | O=C(O)CC(=NO)c1cccc(CO)c1 + O | -10.6
methoxycarbonyl: COC(=O)CC(=O)c1cccc(CO)c1 | COC(=O)CC(=NO)c1cccc(CO)c1 + O | -10.6
fluoro: O=C(CF)c1cccc(CO)c1 | OCc1cccc(C(CF)=NO)c1 + O | -10.6
acetamido: CC(=O)NCC(=O)c1cccc(CO)c1 | CC(=O)NCC(=NO)c1cccc(CO)c1 + O | -9.7
aminomethyl: NCCC(=O)c1cccc(CO)c1 | NCCC(=NO)c1cccc(CO)c1 + O | -8.9
amino: NCC(=O)c1cccc(CO)c1 | NCC(=NO)c1cccc(CO)c1 + O | -8.6
hydroxy: O=C(CO)c1cccc(CO)c1 | OCC(=NO)c1cccc(CO)c1 + O | -7.2